Conformers, calculated (isolated molecules, atoms numbered as in the SMILES, hydrogens last, ±0.4 kJ/mol)

C=C[C@@H]([SiH3])N/C=C/c1ccc(C)cc1

conformer,shape,relative energy (kJ/mol)
1,C1-C2-C3-Si4 -113°; C2-C3-N5-C6 72°; C3-N5-C6-C7 7°; C6-C7-C8-C9 161°,0.0
2,C1-C2-C3-Si4 93°; C2-C3-N5-C6 65°; C3-N5-C6-C7 10°; C6-C7-C8-C9 -22°,3.6
3,C1-C2-C3-Si4 106°; C2-C3-N5-C6 66°; C3-N5-C6-C7 147°; C6-C7-C8-C9 -14°,4.9
4,C1-C2-C3-Si4 -122°; C2-C3-N5-C6 163°; C3-N5-C6-C7 -16°; C6-C7-C8-C9 163°,6.8
5,C1-C2-C3-Si4 108°; C2-C3-N5-C6 60°; C3-N5-C6-C7 -154°; C6-C7-C8-C9 -21°,8.7

CC#C[C@@H]1CC[C@@H]1c1ccc(N)cc1

conformer,shape,relative energy (kJ/mol)
1,C6-C7-C8-C9 -32°; C10-C11-N12-H26 27°,0.0
2,C6-C7-C8-C9 25°; C10-C11-N12-H26 -155°,1.1
3,C6-C7-C8-C9 168°; C10-C11-N12-H26 -156°,1.6
4,C6-C7-C8-C9 -18°; C10-C11-N12-H26 155°,1.8

CC#C[C@@H]1CC[C@H]1c1ccc(N)cc1

conformer,shape,relative energy (kJ/mol)
1,C6-C7-C8-C9 49°; C10-C11-N12-H26 157°,0.0
2,C6-C7-C8-C9 146°; C10-C11-N12-H26 -28°,0.2
3,C6-C7-C8-C9 -161°; C10-C11-N12-H26 27°,9.7